Conformers, computed (gas phase, atoms numbered as in the SMILES, hydrogens last, ±0.1 kcal/mol)

**CCC(=O)N(C)CCOC**

| conformer | shape | energy above the lowest (kcal/mol) |
| --- | --- | --- |
| 1 | C1-C2-C3-O4 0°; C2-C3-N5-C6 -10°; C3-N5-C7-C8 81°; N5-C7-C8-O9 64°; C7-C8-O9-C10 -177° | 0.00 |
| 2 | C1-C2-C3-O4 -96°; C2-C3-N5-C6 -5°; C3-N5-C7-C8 79°; N5-C7-C8-O9 64°; C7-C8-O9-C10 -178° | 0.75 |
| 3 | C1-C2-C3-O4 -3°; C2-C3-N5-C6 177°; C3-N5-C7-C8 94°; N5-C7-C8-O9 -65°; C7-C8-O9-C10 175° | 0.80 |
| 4 | C1-C2-C3-O4 93°; C2-C3-N5-C6 -11°; C3-N5-C7-C8 82°; N5-C7-C8-O9 64°; C7-C8-O9-C10 -178° | 0.95 |
| 5 | C1-C2-C3-O4 3°; C2-C3-N5-C6 179°; C3-N5-C7-C8 91°; N5-C7-C8-O9 -180°; C7-C8-O9-C10 -179° | 1.68 |

**CCC(=O)N(C)CCc1ccccc1**

| conformer | shape | energy above the lowest (kcal/mol) |
| --- | --- | --- |
| 1 | C1-C2-C3-O4 -1°; C2-C3-N5-C6 180°; C3-N5-C7-C8 97°; N5-C7-C8-C9 -67°; C7-C8-C9-C10 82° | 0.00 |
| 2 | C1-C2-C3-O4 -3°; C2-C3-N5-C6 -7°; C3-N5-C7-C8 72°; N5-C7-C8-C9 50°; C7-C8-C9-C10 79° | 0.20 |
| 3 | C1-C2-C3-O4 5°; C2-C3-N5-C6 0°; C3-N5-C7-C8 78°; N5-C7-C8-C9 56°; C7-C8-C9-C10 -93° | 0.31 |
| 4 | C1-C2-C3-O4 -97°; C2-C3-N5-C6 -3°; C3-N5-C7-C8 75°; N5-C7-C8-C9 54°; C7-C8-C9-C10 80° | 0.72 |
| 5 | C1-C2-C3-O4 2°; C2-C3-N5-C6 -12°; C3-N5-C7-C8 81°; N5-C7-C8-C9 -179°; C7-C8-C9-C10 81° | 1.35 |

**CCC(=O)N(C)CN**

| conformer | shape | energy above the lowest (kcal/mol) |
| --- | --- | --- |
| 1 | C1-C2-C3-O4 5°; C2-C3-N5-C6 -2°; C3-N5-C7-N8 74°; N5-C7-N8-H19 57° | 0.00 |
| 2 | C1-C2-C3-O4 5°; C2-C3-N5-C6 -20°; C3-N5-C7-N8 75°; N5-C7-N8-H19 165° | 0.22 |
| 3 | C1-C2-C3-O4 101°; C2-C3-N5-C6 -8°; C3-N5-C7-N8 73°; N5-C7-N8-H19 -62° | 0.81 |
| 4 | C1-C2-C3-O4 108°; C2-C3-N5-C6 -22°; C3-N5-C7-N8 78°; N5-C7-N8-H19 166° | 1.21 |
| 5 | C1-C2-C3-O4 97°; C2-C3-N5-C6 -179°; C3-N5-C7-N8 -89°; N5-C7-N8-H19 57° | 1.25 |

**CCC(=O)N(C)CNC(C)=O**

| conformer | shape | energy above the lowest (kcal/mol) |
| --- | --- | --- |
| 1 | C1-C2-C3-O4 1°; C2-C3-N5-C6 -14°; C3-N5-C7-N8 68°; N5-C7-N8-C9 82°; C7-N8-C9-C10 -176° | 0.00 |
| 2 | C1-C2-C3-O4 3°; C2-C3-N5-C6 -7°; C3-N5-C7-N8 66°; N5-C7-N8-C9 81°; C7-N8-C9-C10 -175° | 0.07 |
| 3 | C1-C2-C3-O4 -95°; C2-C3-N5-C6 -9°; C3-N5-C7-N8 66°; N5-C7-N8-C9 82°; C7-N8-C9-C10 -177° | 0.73 |
| 4 | C1-C2-C3-O4 96°; C2-C3-N5-C6 -14°; C3-N5-C7-N8 67°; N5-C7-N8-C9 80°; C7-N8-C9-C10 -175° | 0.94 |
| 5 | C1-C2-C3-O4 99°; C2-C3-N5-C6 -13°; C3-N5-C7-N8 66°; N5-C7-N8-C9 81°; C7-N8-C9-C10 -176° | 0.96 |